Geometry and vibrations, calculated (gas phase, Å, at the energy minimum)

CS[C@H]1CC[C@](O)(NC(=O)c2ccnnc2C#N)S1, C11H12N4O2S2:

31
C11H12N4O2S2
C -3.4621 -1.4569 2.9678
S -3.4637 -2.7051 1.6715
C -2.5319 -1.8655 0.3795
C -3.1194 -0.5462 -0.1140
C -1.9995 0.1826 -0.8368
C -0.8220 0.1862 0.1237
O -1.0449 1.1774 1.0740
N 0.4226 0.4327 -0.5909
C 1.5720 0.5953 0.0825
O 1.6197 0.5880 1.3075
C 2.8565 0.8085 -0.6850
C 3.9934 1.0153 0.0744
C 5.1991 1.2108 -0.5841
N 5.3262 1.2071 -1.9126
N 4.2543 1.0077 -2.6582
C 3.0639 0.8165 -2.0725
C 1.9980 0.6132 -3.0199
N 1.0952 0.4431 -3.7246
S -0.8007 -1.5056 0.8633
H -3.7749 -1.9622 3.8782
H -4.1545 -0.6474 2.7534
H -2.4543 -1.0674 3.1006
H -2.5033 -2.5932 -0.4316
H -3.4466 0.0550 0.7327
H -3.9783 -0.7350 -0.7557
H -2.2539 1.2107 -1.0918
H -1.7212 -0.3541 -1.7460
H -0.3079 1.1247 1.6982
H 0.4045 0.3676 -1.5949
H 3.9168 1.0180 1.1513
H 6.1171 1.3782 -0.0398

Frequencies (harmonic, cm-1): 17, 24, 40, 59, 80, 99, 107, 151, 165, 184, 194, 205, 221, 251, 273, 325, 345, 358, 403, 407, 428, 436, 448, 477, 487, 513, 562, 586, 596, 614, 645, 659, 720, 730, 746, 785, 806, 818, 869, 900, 922, 955, 972, 981, 1001, 1020, 1037, 1060, 1065, 1084, 1126, 1136, 1140, 1191, 1206, 1229, 1240, 1258, 1297, 1308, 1345, 1352, 1361, 1374, 1427, 1462, 1475, 1480, 1490, 1496, 1571, 1576, 1610, 1709, 2284, 3046, 3049, 3070, 3075, 3114, 3130, 3139, 3149, 3207, 3226, 3605, 3722
Zero-point energy: 143.7 kcal/mol
Entropy at 298.15 K (vibrations below 60 cm^-1 counted as 60): 579.6 J/(mol K)
Rotational constants (GHz): 0.827, 0.152, 0.140

CS[C@H]1CC[C@@](O)(NC(=O)c2ccnnc2C#N)S1, C11H12N4O2S2:

31
C11H12N4O2S2
C -1.6153 3.6637 1.5848
S 0.1390 3.3124 1.7485
C 0.5708 3.1414 -0.0040
C 2.0386 2.7384 -0.1175
C 2.0830 1.2371 0.1142
C 1.0480 0.6270 -0.8146
O 1.6310 0.4552 -2.0653
N 0.5818 -0.6476 -0.2878
C -0.2853 -1.3894 -0.9921
O -0.6817 -1.0492 -2.1015
C -0.7983 -2.6850 -0.4092
C -1.7427 -3.3605 -1.1598
C -2.2475 -4.5543 -0.6639
N -1.8706 -5.0912 0.4980
N -0.9674 -4.4646 1.2309
C -0.4495 -3.3058 0.7995
C 0.5154 -2.7477 1.7115
N 1.2918 -2.2425 2.4061
S -0.3531 1.8396 -0.8838
H -2.1168 2.8409 1.0790
H -1.7750 4.5934 1.0424
H -2.0139 3.7649 2.5910
H 0.3627 4.0839 -0.5069
H 2.6498 3.2813 0.6029
H 2.3944 2.9667 -1.1215
H 3.0538 0.8002 -0.1121
H 1.8196 1.0157 1.1491
H 0.9329 0.1397 -2.6544
H 0.8561 -0.8961 0.6481
H -2.0625 -2.9463 -2.1040
H -2.9891 -5.1213 -1.2074

Frequencies (harmonic, cm-1): 15, 20, 51, 64, 82, 99, 109, 146, 166, 181, 189, 192, 215, 258, 297, 333, 348, 355, 380, 404, 407, 430, 452, 482, 511, 534, 553, 585, 588, 610, 656, 701, 707, 728, 745, 753, 806, 814, 858, 899, 917, 944, 977, 982, 1011, 1018, 1019, 1053, 1065, 1100, 1127, 1137, 1139, 1189, 1193, 1225, 1236, 1250, 1286, 1309, 1343, 1354, 1359, 1379, 1426, 1462, 1474, 1476, 1490, 1492, 1570, 1576, 1610, 1708, 2284, 3040, 3062, 3063, 3087, 3116, 3129, 3129, 3148, 3207, 3227, 3606, 3736
Zero-point energy: 143.6 kcal/mol
Entropy at 298.15 K (vibrations below 60 cm^-1 counted as 60): 579.6 J/(mol K)
Rotational constants (GHz): 0.588, 0.177, 0.168

O=C(O)N1CCC(S)CC1, C6H11NO2S:

21
C6H11NO2S
O 2.0891 -0.7305 2.1867
C 1.2837 -1.2424 1.4377
O 0.6552 -2.4062 1.7463
N 0.9186 -0.7643 0.2272
C 1.3915 0.5457 -0.1823
C 0.2474 1.5543 -0.1628
C -0.9219 1.0560 -1.0049
S -2.3016 2.2343 -1.0410
C -1.3583 -0.3357 -0.5598
C -0.1741 -1.2982 -0.5677
H 1.0158 -2.6505 2.6048
H 2.1924 0.8400 0.4881
H 1.7959 0.4620 -1.1952
H -0.0859 1.6936 0.8688
H 0.5908 2.5201 -0.5324
H -0.6066 1.0072 -2.0521
H -2.5508 2.1985 0.2740
H -1.7651 -0.2775 0.4530
H -2.1482 -0.7066 -1.2126
H 0.1870 -1.4278 -1.5922
H -0.4550 -2.2718 -0.1835

Frequencies (harmonic, cm-1): 18, 102, 150, 167, 198, 267, 310, 339, 357, 434, 462, 506, 540, 571, 609, 729, 762, 777, 823, 888, 919, 942, 991, 998, 1037, 1079, 1134, 1152, 1188, 1201, 1235, 1281, 1295, 1316, 1327, 1347, 1374, 1380, 1383, 1416, 1479, 1490, 1495, 1498, 1522, 1788, 2693, 3022, 3024, 3026, 3038, 3044, 3100, 3103, 3151, 3165, 3815
Zero-point energy: 109.3 kcal/mol
Entropy at 298.15 K (vibrations below 60 cm^-1 counted as 60): 409.4 J/(mol K)
Rotational constants (GHz): 2.555, 0.613, 0.558

CC(=O)C/C(C)=C\S, C6H10OS:

18
C6H10OS
C 2.0998 0.9310 0.3484
C 1.0390 0.3478 1.2426
O 0.7728 0.8186 2.3262
C 0.2705 -0.8472 0.6980
C -0.8729 -0.3512 -0.1465
C -2.0594 0.1785 0.6011
C -0.8359 -0.3401 -1.4847
S 0.5591 -0.8477 -2.4317
H 1.6852 1.1454 -0.6374
H 2.5041 1.8357 0.7909
H 2.8959 0.1991 0.2062
H 0.9311 -1.4842 0.1081
H -0.1155 -1.4063 1.5496
H -2.8192 0.5614 -0.0768
H -2.5017 -0.6087 1.2138
H -1.7592 0.9768 1.2813
H -1.6724 0.0471 -2.0499
H -0.1213 -1.1560 -3.5390

Frequencies (harmonic, cm-1): 43, 68, 134, 149, 158, 183, 206, 257, 333, 395, 455, 473, 526, 613, 761, 804, 829, 876, 914, 970, 997, 1036, 1075, 1079, 1151, 1215, 1263, 1302, 1339, 1396, 1423, 1469, 1480, 1486, 1490, 1498, 1679, 1770, 2716, 3032, 3041, 3050, 3095, 3111, 3115, 3128, 3164, 3185
Zero-point energy: 91.4 kcal/mol
Entropy at 298.15 K (vibrations below 60 cm^-1 counted as 60): 414.3 J/(mol K)
Rotational constants (GHz): 2.326, 1.207, 0.875

CC(C)(C)C(=O)/C=C/[C@H](O)C1CCC1, C12H20O2:

34
C12H20O2
C -2.3959 -0.7641 2.3209
C -2.0117 -1.9761 1.4655
C -3.2624 -2.7554 1.0843
C -1.0562 -2.8812 2.2497
C -1.3096 -1.4800 0.2032
O -1.7582 -1.7036 -0.9050
C -0.0533 -0.6998 0.3830
C 0.5868 -0.2021 -0.6766
C 1.8289 0.6189 -0.6137
O 2.2635 0.7031 0.7344
C 1.5894 1.9960 -1.2031
C 1.2856 2.1109 -2.7125
C 2.1466 3.3925 -2.7382
C 2.8126 2.9172 -1.4277
H -3.0688 -0.1017 1.7758
H -1.5239 -0.1882 2.6285
H -2.9093 -1.1037 3.2212
H -3.9525 -2.1339 0.5169
H -3.0128 -3.6174 0.4683
H -3.7650 -3.1037 1.9871
H -0.7528 -3.7400 1.6505
H -1.5619 -3.2520 3.1420
H -0.1590 -2.3526 2.5687
H 0.3392 -0.5342 1.3749
H 0.1738 -0.3821 -1.6634
H 2.5978 0.1206 -1.2226
H 3.0168 1.2966 0.7603
H 0.8262 2.5058 -0.6121
H 1.7681 1.3028 -3.2649
H 0.2450 2.1796 -3.0192
H 1.5376 4.2784 -2.5686
H 2.7862 3.5598 -3.6010
H 3.7063 2.3253 -1.6364
H 3.0429 3.6638 -0.6705

Frequencies (harmonic, cm-1): 21, 43, 54, 73, 112, 120, 143, 188, 196, 235, 250, 253, 255, 276, 296, 320, 352, 370, 373, 390, 445, 498, 577, 639, 645, 726, 790, 796, 818, 878, 900, 911, 938, 941, 955, 961, 966, 967, 991, 1015, 1034, 1046, 1058, 1102, 1114, 1158, 1165, 1206, 1216, 1240, 1243, 1261, 1262, 1265, 1274, 1288, 1294, 1311, 1321, 1355, 1390, 1400, 1406, 1423, 1431, 1483, 1484, 1489, 1491, 1492, 1506, 1512, 1518, 1525, 1686, 1744, 2959, 3032, 3033, 3042, 3042, 3052, 3065, 3073, 3107, 3108, 3112, 3116, 3119, 3120, 3122, 3131, 3136, 3164, 3216, 3839
Zero-point energy: 187.9 kcal/mol
Entropy at 298.15 K (vibrations below 60 cm^-1 counted as 60): 529.7 J/(mol K)
Rotational constants (GHz): 1.579, 0.272, 0.254

CC(C)(C)C(=O)/C=C\[C@H](O)C1CCC1, C12H20O2:

34
C12H20O2
C -0.4887 1.1246 3.3467
C -1.6727 0.8455 2.4171
C -2.5326 2.0953 2.2848
C -2.5195 -0.3021 2.9813
C -1.1598 0.4290 1.0417
O -1.5511 0.9893 0.0287
C -0.1882 -0.6882 0.9811
C 0.6264 -0.9226 -0.0588
C 0.7115 -0.1114 -1.3312
O -0.4258 -0.3374 -2.1479
C 1.9476 -0.4869 -2.1160
C 2.1611 0.1392 -3.5101
C 2.7185 -1.2211 -3.9841
C 2.0118 -1.8835 -2.7801
H -0.8623 1.4399 4.3213
H 0.1388 1.9235 2.9506
H 0.1344 0.2438 3.4945
H -2.9100 2.3820 3.2666
H -1.9571 2.9251 1.8775
H -3.3774 1.9217 1.6217
H -2.9165 -0.0099 3.9538
H -3.3602 -0.5247 2.3241
H -1.9388 -1.2136 3.1178
H -0.1263 -1.3359 1.8449
H 1.2928 -1.7767 0.0109
H 0.7649 0.9515 -1.0678
H -1.1531 0.0848 -1.6729
H 2.8261 -0.3246 -1.4866
H 1.2006 0.3563 -3.9727
H 2.8094 1.0103 -3.5792
H 3.8017 -1.2646 -3.8798
H 2.4428 -1.5616 -4.9791
H 2.5402 -2.6767 -2.2544
H 1.0113 -2.2204 -3.0443

Frequencies (harmonic, cm-1): 24, 44, 63, 85, 108, 149, 170, 182, 194, 220, 251, 268, 289, 304, 320, 359, 368, 397, 415, 470, 515, 569, 603, 615, 678, 734, 763, 792, 815, 835, 880, 907, 940, 951, 955, 961, 968, 972, 1003, 1013, 1031, 1036, 1047, 1079, 1108, 1140, 1169, 1205, 1237, 1242, 1244, 1261, 1262, 1263, 1275, 1279, 1304, 1312, 1335, 1386, 1401, 1407, 1429, 1434, 1460, 1483, 1485, 1489, 1490, 1492, 1507, 1512, 1519, 1525, 1656, 1721, 2999, 3034, 3035, 3043, 3045, 3063, 3067, 3073, 3109, 3112, 3116, 3118, 3120, 3120, 3130, 3133, 3140, 3142, 3188, 3734
Zero-point energy: 188.5 kcal/mol
Entropy at 298.15 K (vibrations below 60 cm^-1 counted as 60): 517.7 J/(mol K)
Rotational constants (GHz): 1.924, 0.279, 0.270